A distorted molecule: computed positions (Å), relaxed positions (Å), forces (eV/Å, ±0.009) and work on the way back, half of force times distance (eV); atoms in the order of the SMILES, hydrogens last

CO[C@@H](O)/C=C\C(=O)[C@H]1CO1

atom x y z x0 y0 z0 Fx Fy Fz work
C1 2.645 -0.748 0.843 2.645 -0.748 0.843 0.021 -0.013 0.028 0.000
O2 1.519 -0.347 0.082 1.519 -0.347 0.082 -0.007 0.035 0.008 0.000
C3 0.996 -1.400 -0.690 0.996 -1.400 -0.690 -0.004 -0.034 -0.023 0.000
O4 0.546 -2.472 0.079 0.546 -2.472 0.079 -0.007 0.018 0.018 0.000
C5 -0.085 -0.794 -1.553 -0.085 -0.794 -1.553 0.008 -0.010 0.033 0.000
C6 -1.155 -0.127 -1.107 -1.155 -0.127 -1.107 -0.013 -0.003 -0.057 0.000
C7 -1.486 0.069 0.323 -1.486 0.069 0.323 -0.003 -0.082 -0.115 0.000
O8 -1.342 -0.786 1.179 -1.342 -0.786 1.179 0.000 -0.004 0.050 0.000
C9 -2.031 1.400 0.720 -2.031 1.400 0.720 -1.155 1.361 -1.811 0.000
C10 -1.312 2.604 0.281 -1.312 2.604 0.281 -2.303 -1.180 -0.647 0.000
O11 -2.793 2.155 -0.439 -2.545 2.230 -0.319 4.089 -0.102 3.090 0.689
H12 3.020 0.142 1.339 3.020 0.142 1.339 -0.002 -0.001 -0.003 0.000
H13 3.424 -1.156 0.194 3.424 -1.156 0.194 0.001 0.004 -0.005 0.000
H14 2.373 -1.497 1.585 2.373 -1.497 1.585 0.000 0.000 -0.006 0.000
H15 1.789 -1.814 -1.320 1.789 -1.814 -1.320 -0.001 0.005 0.002 0.000
H16 -0.213 -2.142 0.588 -0.213 -2.142 0.588 0.015 -0.017 -0.018 0.000
H17 0.050 -0.887 -2.623 0.050 -0.887 -2.623 -0.007 0.003 0.005 0.000
H18 -1.829 0.344 -1.811 -1.829 0.344 -1.811 0.006 0.003 0.048 0.000
H19 -2.576 1.413 1.655 -2.576 1.413 1.655 0.033 -0.007 -0.034 0.000
H20 -1.350 3.484 0.909 -1.350 3.484 0.909 -0.353 0.022 -0.281 0.000
H21 -0.440 2.486 -0.351 -0.440 2.486 -0.351 -0.321 0.002 -0.282 0.000

Sum of the work: 0.689 eV. Energy above the relaxed shape: 0.864 eV